# Conformers of C=CCO/C=C\[C@H]1CO1, computed (isolated molecules, atoms numbered as in the SMILES, hydrogens last, from a machine-learned potential, ±0.4 kJ/mol)

{"conformer": "1", "shape": "C1-C2-C3-O4 -2°; C2-C3-O4-C5 -79°; C3-O4-C5-C6 166°; C5-C6-C7-C8 153°", "delta_e_kj_per_mol": 0.00}
{"conformer": "2", "shape": "C1-C2-C3-O4 -3°; C2-C3-O4-C5 173°; C3-O4-C5-C6 159°; C5-C6-C7-C8 148°", "delta_e_kj_per_mol": 2.72}
{"conformer": "3", "shape": "C1-C2-C3-O4 0°; C2-C3-O4-C5 177°; C3-O4-C5-C6 166°; C5-C6-C7-C8 149°", "delta_e_kj_per_mol": 2.72}
{"conformer": "4", "shape": "C1-C2-C3-O4 124°; C2-C3-O4-C5 168°; C3-O4-C5-C6 160°; C5-C6-C7-C8 150°", "delta_e_kj_per_mol": 3.15}
{"conformer": "5", "shape": "C1-C2-C3-O4 -126°; C2-C3-O4-C5 -177°; C3-O4-C5-C6 168°; C5-C6-C7-C8 153°", "delta_e_kj_per_mol": 3.63}